**Enthalpies of homolysis (calculated, isolated molecules, 298.15 K, from a machine-learned potential, ±0.02 eV)**

C=Cc1cc(Cl)[nH]n1:

bond	radicals formed	enthalpy of homolysis (eV)
C-C	vinyl radical, [CH]=C + Clc1c[c]n[nH]1	5.298
C-Cl	C=Cc1c[c][nH]n1 + chlorine atom, [Cl]	4.358
C-H	[CH]=Cc1cc(Cl)[nH]n1 + hydrogen atom, [H]	4.836
C-H	C=[C]c1cc(Cl)[nH]n1 + hydrogen atom, [H]	4.676
C-H	C=Cc1[c]c(Cl)[nH]n1 + hydrogen atom, [H]	5.266
N-H	C=CC1=N[N]C(Cl)=C1 + hydrogen atom, [H]	4.249

C=Cc1cc(Cl)n[nH]1:

bond	radicals formed	enthalpy of homolysis (eV)
C-C	vinyl radical, [CH]=C + Clc1c[c][nH]n1	5.365
C-Cl	C=Cc1c[c]n[nH]1 + chlorine atom, [Cl]	4.329
C-H	[CH]=Cc1cc(Cl)n[nH]1 + hydrogen atom, [H]	4.813
C-H	C=[C]c1cc(Cl)n[nH]1 + hydrogen atom, [H]	4.554
C-H	C=Cc1[c]c(Cl)n[nH]1 + hydrogen atom, [H]	5.287
N-H	C=CC1=CC(Cl)=N[N]1 + hydrogen atom, [H]	4.275

C=Cc1cc(NC(C)=O)n[nH]1:

bond	radicals formed	enthalpy of homolysis (eV)
C-C	vinyl radical, [CH]=C + CC(=O)Nc1c[c][nH]n1	5.373
C-N	C=Cc1c[c]n[nH]1 + CC([NH])=O	5.068
C-N	C=Cc1cc([NH])n[nH]1 + acetyl radical, C[C]=O	3.658
C-C	C=Cc1cc(N[C]=O)n[nH]1 + methyl radical, [CH3]	3.852
C-H	[CH]=Cc1cc(NC(C)=O)n[nH]1 + hydrogen atom, [H]	4.808
C-H	C=[C]c1cc(NC(C)=O)n[nH]1 + hydrogen atom, [H]	4.548
C-H	C=Cc1[c]c(NC(C)=O)n[nH]1 + hydrogen atom, [H]	5.278
N-H	C=Cc1cc([N]C(C)=O)n[nH]1 + hydrogen atom, [H]	4.277
C-H	[CH2]C(=O)Nc1cc(C=C)[nH]n1 + hydrogen atom, [H]	4.247
N-H	C=CC1=CC(NC(C)=O)=N[N]1 + hydrogen atom, [H]	4.066

C=Cc1cc(O)[nH]n1:

bond	radicals formed	enthalpy of homolysis (eV)
C-C	vinyl radical, [CH]=C + Oc1c[c]n[nH]1	5.280
C-O	C=Cc1c[c][nH]n1 + hydroxyl radical, [OH]	5.023
C-H	[CH]=Cc1cc(O)[nH]n1 + hydrogen atom, [H]	4.830
C-H	C=[C]c1cc(O)[nH]n1 + hydrogen atom, [H]	4.664
C-H	C=Cc1[c]c(O)[nH]n1 + hydrogen atom, [H]	5.236
O-H	C=Cc1cc([O])[nH]n1 + hydrogen atom, [H]	3.313
N-H	C=CC1=N[N]C(O)=C1 + hydrogen atom, [H]	3.960

C=Cc1cc(OC(C)=O)[nH]n1:

bond	radicals formed	enthalpy of homolysis (eV)
C-C	vinyl radical, [CH]=C + CC(=O)Oc1c[c]n[nH]1	5.295
C-O	C=Cc1c[c][nH]n1 + CC([O])=O	4.573
C-O	C=Cc1cc([O])[nH]n1 + acetyl radical, C[C]=O	2.865
C-C	C=Cc1cc(O[C]=O)[nH]n1 + methyl radical, [CH3]	4.179
C-H	[CH]=Cc1cc(OC(C)=O)[nH]n1 + hydrogen atom, [H]	4.833
C-H	C=[C]c1cc(OC(C)=O)[nH]n1 + hydrogen atom, [H]	4.676
C-H	C=Cc1[c]c(OC(C)=O)[nH]n1 + hydrogen atom, [H]	5.258
C-H	[CH2]C(=O)Oc1cc(C=C)n[nH]1 + hydrogen atom, [H]	4.254
N-H	C=CC1=N[N]C(OC(C)=O)=C1 + hydrogen atom, [H]	4.193

C=Cc1cc(OC)n[nH]1:

bond	radicals formed	enthalpy of homolysis (eV)
C-C	vinyl radical, [CH]=C + COc1c[c][nH]n1	5.352
C-O	C=Cc1c[c]n[nH]1 + methoxy radical, C[O]	4.679
C-O	C=Cc1cc([O])n[nH]1 + methyl radical, [CH3]	2.811
C-H	[CH]=Cc1cc(OC)n[nH]1 + hydrogen atom, [H]	4.811
C-H	C=[C]c1cc(OC)n[nH]1 + hydrogen atom, [H]	4.551
C-H	C=Cc1[c]c(OC)n[nH]1 + hydrogen atom, [H]	5.283
C-H	[CH2]Oc1cc(C=C)[nH]n1 + hydrogen atom, [H]	4.273
N-H	C=CC1=CC(OC)=N[N]1 + hydrogen atom, [H]	4.095

C=Cc1cc(S(C)(=O)=O)[nH]n1:

bond	radicals formed	enthalpy of homolysis (eV)
C-C	vinyl radical, [CH]=C + CS(=O)(=O)c1c[c]n[nH]1	5.327
C-S	C=Cc1c[c][nH]n1 + C[S](=O)=O	3.773
C-S	C=Cc1cc([S](=O)=O)[nH]n1 + methyl radical, [CH3]	3.176
C-H	[CH]=Cc1cc(S(C)(=O)=O)[nH]n1 + hydrogen atom, [H]	4.838
C-H	C=[C]c1cc(S(C)(=O)=O)[nH]n1 + hydrogen atom, [H]	4.685
C-H	C=Cc1[c]c(S(C)(=O)=O)[nH]n1 + hydrogen atom, [H]	5.263
C-H	[CH2]S(=O)(=O)c1cc(C=C)n[nH]1 + hydrogen atom, [H]	4.515
N-H	C=CC1=N[N]C(S(C)(=O)=O)=C1 + hydrogen atom, [H]	4.435

C=Cc1cc([N+](=O)[O-])n[nH]1:

bond	radicals formed	enthalpy of homolysis (eV)
C-C	vinyl radical, [CH]=C + O=[N+]([O-])c1c[c][nH]n1	5.394
C-H	[CH]=Cc1cc([N+](=O)[O-])n[nH]1 + hydrogen atom, [H]	4.813
C-H	C=[C]c1cc([N+](=O)[O-])n[nH]1 + hydrogen atom, [H]	4.579
C-H	C=Cc1[c]c([N+](=O)[O-])n[nH]1 + hydrogen atom, [H]	5.330
N-H	C=CC1=CC([N+](=O)[O-])=N[N]1 + hydrogen atom, [H]	4.469
C-N	C=Cc1c[c]n[nH]1 + O=[N+][O-]	3.219